# Tautomeric equilibria (computed, isolated molecules, 298.15 K, ±0.7 kcal/mol)

tautomer A,tautomer B,ΔH (A to B) (kcal/mol),ΔG (A to B) (kcal/mol),B at equilibrium (%)
COC(=O)c1cc2cccc(C(C)C)c2[nH]1,COC(=O)C1C=c2cccc(C(C)C)c2=N1,33.4,33.3,<1
COC(=O)c1cc2cccc(C(C)C)c2[nH]1,COC(O)=C1C=c2cccc(C(C)C)c2=N1,31.8,32.1,<1